**Reaction energies (calculated, gas phase, 298.15 K, from a machine-learned potential, ±2 kJ/mol)**

reaction: type; heat of reaction (kJ/mol)
- OCc1nc(O)co1 + O[N+](=O)[O-] (nitric acid) ⇌ O=[N+]([O-])c1oc(CO)nc1O + O (water): nitration of the aromatic ring with nitric acid; -112.9
- OCc1nc(O)co1 + ClCl (chlorine) ⇌ Oc1coc(C(O)Cl)n1 + Cl (hydrogen chloride): chlorination of a saturated carbon; -129.0
- OCc1nc(O)co1 + C (methane) ⇌ CO (methanol) + Cc1nc(O)co1: exchange of groups with methane; 12.7
- OCc1nc(O)co1 ⇌ O=Cc1nc(O)co1 + [H][H] (hydrogen): loss of hydrogen from the alcohol; 80.6
- OCc1nc(O)co1 + ClCl (chlorine) ⇌ OCc1nc(O)c(Cl)o1 + Cl (hydrogen chloride): chlorination of the aromatic ring; -100.9
- OCc1ncco1 + O[N+](=O)[O-] (nitric acid) ⇌ O=[N+]([O-])c1coc(CO)n1 + O (water): nitration of the aromatic ring with nitric acid; -99.9
- OCc1ncco1 ⇌ O=Cc1ncco1 + [H][H] (hydrogen): loss of hydrogen from the alcohol; 82.6
- OCc1ncco1 + O[N+](=O)[O-] (nitric acid) ⇌ O=[N+]([O-])c1cnc(CO)o1 + O (water): nitration of the aromatic ring with nitric acid; -91.3
- OCc1ncco1 + ClCl (chlorine) ⇌ OCc1nc(Cl)co1 + Cl (hydrogen chloride): chlorination of the aromatic ring; -108.4
- OCc1ncco1 + C (methane) ⇌ CO (methanol) + Cc1ncco1: exchange of groups with methane; 14.9
- OCc1ncco1 + ClCl (chlorine) ⇌ OCc1ncc(Cl)o1 + Cl (hydrogen chloride): chlorination of the aromatic ring; -104.2
- OCc1ncco1 + ClCl (chlorine) ⇌ OC(Cl)c1ncco1 + Cl (hydrogen chloride): chlorination of a saturated carbon; -129.3